**Computed bonds broken and formed (isolated molecules, 298.15 K, bond dissociation enthalpies in kcal/mol, ±0.6 kcal/mol)**

O=Cc1ccc(-c2ccccc2)o1 + O -> O=Cc1ccc(O)o1 + c1ccccc1
Broken: C-C in O=Cc1ccc(-c2ccccc2)o1 127.9, O-H in O 118.6
Formed: C-O in O=Cc1ccc(O)o1 119.6, C-H in c1ccccc1 112.6
ΔH = 246.5 - 232.2 = 14.3 kcal/mol